# Computed reaction enthalpies from bond strengths (gas phase, 298.15 K, bond dissociation enthalpies in kJ/mol, from a machine-learned potential, ±2 kJ/mol)

CN(C)c1cc(O)on1 + C -> COc1cc(N(C)C)no1 + [H][H]
Broken: O-H in CN(C)c1cc(O)on1 319.6, C-H in C 438.0
Formed: O-C in COc1cc(N(C)C)no1 224.2, H-H in [H][H] 435.4
ΔH = 757.6 - 659.6 = 98.0 kJ/mol

CC(=O)Nc1cccc(C(=O)NCCl)c1 + N -> CN + O=CNc1cccc(C(=O)NCCl)c1
Broken: C-C in CC(=O)Nc1cccc(C(=O)NCCl)c1 371.2, N-H in N 448.6
Formed: C-N in CN 352.4, C-H in O=CNc1cccc(C(=O)NCCl)c1 395.3
ΔH = 819.8 - 747.7 = 72.1 kJ/mol